## Conformers of COc1c(F)nnc([N+](=O)[O-])c1O[C@@H]1[C@@H](C(=O)O)CSCC[C@@H]1Cl, computed (gas phase, atoms numbered as in the SMILES, hydrogens last, machine-learned potential, ±0.4 kJ/mol)

conformer: shape | ΔE (kJ/mol)
- 1: C1-O2-C3-C4 -27°; N7-C8-N9-O10 124°; C8-C12-O13-C14 -129°; C12-O13-C14-C15 -130°; C14-C15-C16-O17 0° | 0.00
- 2: C1-O2-C3-C4 47°; N7-C8-N9-O10 92°; C8-C12-O13-C14 142°; C12-O13-C14-C15 -88°; C14-C15-C16-O17 -5° | 0.03
- 3: C1-O2-C3-C4 -37°; N7-C8-N9-O10 50°; C8-C12-O13-C14 58°; C12-O13-C14-C15 -142°; C14-C15-C16-O17 0° | 2.01
- 4: C1-O2-C3-C4 40°; N7-C8-N9-O10 124°; C8-C12-O13-C14 -131°; C12-O13-C14-C15 -125°; C14-C15-C16-O17 176° | 5.41
- 5: C1-O2-C3-C4 -36°; N7-C8-N9-O10 116°; C8-C12-O13-C14 -136°; C12-O13-C14-C15 -113°; C14-C15-C16-O17 -133° | 6.39